## Vibrations, calculated (gas phase, harmonic)

### COCCSC(=O)CCN, C6H13NO2S

Frequencies (harmonic, cm-1): 28, 67, 75, 90, 114, 135, 201, 209, 230, 290, 311, 341, 385, 421, 493, 515, 617, 666, 708, 810, 867, 883, 918, 975, 1013, 1027, 1046, 1073, 1140, 1171, 1186, 1190, 1207, 1240, 1251, 1279, 1322, 1331, 1390, 1408, 1421, 1452, 1477, 1485, 1497, 1500, 1510, 1523, 1667, 1753, 2979, 3000, 3017, 3047, 3056, 3059, 3075, 3101, 3116, 3137, 3147, 3492, 3576
Zero-point energy: 5.313 eV
Entropy at 298.15 K (vibrations below 60 cm^-1 counted as 60): 459.6 J/(mol K)
Rotational constants (GHz): 1.301, 0.990, 0.689

### COCCSC(=O)CCOC, C7H14O3S

Frequencies (harmonic, cm-1): 18, 36, 42, 76, 92, 99, 119, 170, 223, 227, 242, 296, 306, 319, 361, 481, 499, 520, 560, 700, 736, 814, 852, 974, 988, 1015, 1039, 1047, 1087, 1118, 1174, 1176, 1186, 1189, 1206, 1209, 1245, 1262, 1282, 1284, 1326, 1380, 1417, 1424, 1439, 1458, 1481, 1482, 1500, 1501, 1510, 1512, 1526, 1526, 1736, 2979, 2992, 2996, 2998, 3030, 3039, 3052, 3053, 3057, 3080, 3113, 3142, 3142, 3143
Zero-point energy: 5.722 eV
Entropy at 298.15 K (vibrations below 60 cm^-1 counted as 60): 494.7 J/(mol K)
Rotational constants (GHz): 2.690, 0.347, 0.345

### COCCSC(=O)CCc1ccccc1, C12H16O2S

Frequencies (harmonic, cm-1): 11, 27, 34, 39, 82, 90, 99, 137, 157, 216, 229, 282, 312, 330, 355, 381, 411, 487, 495, 522, 562, 571, 629, 697, 712, 724, 764, 779, 813, 861, 906, 944, 969, 986, 988, 999, 1005, 1019, 1025, 1051, 1074, 1088, 1108, 1172, 1175, 1186, 1194, 1200, 1208, 1218, 1237, 1246, 1283, 1325, 1332, 1359, 1368, 1380, 1417, 1438, 1469, 1482, 1487, 1494, 1500, 1512, 1527, 1534, 1632, 1654, 1728, 2980, 2996, 3033, 3042, 3052, 3057, 3078, 3094, 3113, 3140, 3142, 3165, 3178, 3187, 3196, 3207
Zero-point energy: 7.029 eV
Entropy at 298.15 K (vibrations below 60 cm^-1 counted as 60): 532.6 J/(mol K)
Rotational constants (GHz): 1.221, 0.235, 0.224

### COCCSC(=O)CS, C5H10O2S2

Frequencies (harmonic, cm-1): 18, 45, 59, 92, 100, 178, 208, 228, 255, 286, 314, 371, 484, 528, 575, 692, 721, 740, 814, 824, 985, 999, 1025, 1077, 1086, 1175, 1186, 1203, 1209, 1246, 1283, 1291, 1325, 1417, 1439, 1464, 1482, 1501, 1512, 1526, 1730, 2707, 2982, 2998, 3032, 3056, 3075, 3081, 3139, 3144, 3144
Zero-point energy: 4.033 eV
Entropy at 298.15 K (vibrations below 60 cm^-1 counted as 60): 452.9 J/(mol K)
Rotational constants (GHz): 1.802, 0.575, 0.508

### COCCSC(=O)Cc1ccc(Cl)cc1, C11H13ClO2S

Frequencies (harmonic, cm-1): 11, 14, 36, 42, 72, 90, 104, 152, 180, 216, 232, 283, 306, 327, 350, 386, 399, 414, 484, 504, 532, 582, 642, 660, 697, 705, 762, 814, 823, 839, 862, 945, 963, 981, 984, 1019, 1036, 1054, 1085, 1120, 1125, 1174, 1186, 1198, 1206, 1210, 1227, 1246, 1282, 1305, 1315, 1324, 1341, 1418, 1440, 1440, 1479, 1482, 1501, 1512, 1526, 1530, 1622, 1646, 1734, 2981, 2997, 3030, 3054, 3064, 3081, 3125, 3144, 3144, 3182, 3191, 3213, 3214
Zero-point energy: 5.988 eV
Entropy at 298.15 K (vibrations below 60 cm^-1 counted as 60): 535.8 J/(mol K)
Rotational constants (GHz): 0.681, 0.247, 0.205

### COCSC(=O)Cc1ccc(Cl)cc1, C10H11ClO2S

Frequencies (harmonic, cm-1): 18, 19, 39, 69, 92, 134, 147, 201, 220, 248, 292, 341, 349, 383, 388, 414, 472, 488, 512, 586, 642, 661, 694, 702, 758, 822, 841, 859, 925, 949, 963, 982, 983, 1036, 1054, 1120, 1125, 1144, 1183, 1198, 1209, 1223, 1227, 1299, 1314, 1321, 1338, 1341, 1439, 1465, 1480, 1486, 1496, 1516, 1530, 1622, 1645, 1744, 3017, 3045, 3065, 3085, 3127, 3149, 3156, 3184, 3188, 3213, 3214
Zero-point energy: 5.219 eV
Entropy at 298.15 K (vibrations below 60 cm^-1 counted as 60): 504.0 J/(mol K)
Rotational constants (GHz): 0.965, 0.270, 0.246